# Computed geometry (isolated molecules, Å, at the energy minimum)

18
C8H10
H 1.34 0.02 2.67
H -0.44 -1.25 -1.82
C 1.69 -1.30 0.92
H 1.51 -2.37 -1.01
C -0.13 0.37 1.24
H -2.88 1.55 -1.13
C -1.90 1.96 -1.36
C -0.79 1.37 -0.93
H -0.61 1.13 1.85
H 0.18 1.80 -1.16
C 0.96 -0.25 1.69
H 2.73 -1.00 0.77
C 1.05 -1.60 -0.40
C -0.76 0.11 -0.11
H -1.80 -0.20 0.05
C -0.04 -0.98 -0.85
H -1.87 2.87 -1.95
H 1.75 -2.22 1.52

Structure: C=CC1C=CCC=C1

14
C5H7ClO
H -1.22 0.75 1.33
H 0.30 1.84 -0.56
H -1.33 -1.17 -1.07
C 1.70 0.46 0.36
H 1.05 -1.14 -0.99
C 0.35 0.82 -0.21
H 2.46 1.23 0.40
H 1.78 0.30 -1.85
Cl 1.81 -0.62 1.73
H -2.95 -0.78 1.20
O -2.76 -1.21 0.36
C 1.29 -0.09 -0.97
C -1.61 -0.69 -0.14
C -0.89 0.29 0.40

Structure: O/C=C/[C@@H]1C[C@@H]1Cl

14
C5H7ClO
H 1.34 1.87 0.05
O -1.66 -1.40 -1.01
H 0.22 -0.58 1.57
C 0.20 0.06 0.69
C 1.23 -0.29 -0.34
H -2.89 0.20 -0.87
C -1.93 -0.15 -0.54
C -1.12 0.57 0.24
H -1.45 1.54 0.57
Cl 2.23 -1.72 -0.10
C 1.45 0.90 0.52
H 2.20 0.82 1.28
H 0.99 -0.15 -1.38
H -0.81 -1.68 -0.67

Structure: O/C=C\[C@@H]1C[C@H]1Cl

25
C10H11NO3
H -0.39 -2.01 -0.08
H -2.69 -1.37 -2.71
C 2.06 1.86 0.01
C -0.40 -0.98 -0.41
H -4.07 -0.04 -1.13
C 2.53 0.15 1.66
O 4.54 1.73 2.54
H 1.25 -1.57 1.59
H -2.94 -0.83 0.80
H -4.63 -1.71 -1.26
C 1.48 -0.61 1.15
C 0.71 -0.15 0.08
H 3.12 -0.20 2.49
H -1.44 0.46 -1.53
C -2.52 -1.46 -1.63
C -1.40 -0.58 -1.21
N 3.90 2.18 1.61
C 1.02 1.10 -0.49
H 0.46 1.46 -1.34
O -3.72 -1.29 0.48
H -2.29 -2.50 -1.42
C -3.82 -1.08 -0.91
O 4.12 3.26 1.08
H 2.32 2.82 -0.42
C 2.80 1.38 1.08

Structure: O=[N+]([O-])c1ccc(/C=C/CCO)cc1